Bond dissociation enthalpy by substituent (calculated, gas phase, 298.15 K, ±0.02 eV):

| substituent | molecule | product | bond dissociation enthalpy (eV) |
| --- | --- | --- | --- |
| tert-butyl | CC(C)(C)C(N)C(=O)NCS | CC(C)(C)C(N)[C]=O + [NH]CS | 4.224 |
| ethyl | CCC(N)C(=O)NCS | CCC(N)[C]=O + [NH]CS | 4.247 |
| isopropyl | CC(C)C(N)C(=O)NCS | CC(C)C(N)[C]=O + [NH]CS | 4.263 |
| methylthio | CSC(N)C(=O)NCS | CSC(N)[C]=O + [NH]CS | 4.310 |
| phenyl | NC(C(=O)NCS)c1ccccc1 | NC([C]=O)c1ccccc1 + [NH]CS | 4.311 |
| cyano | N#CC(N)C(=O)NCS | N#CC(N)[C]=O + [NH]CS | 4.339 |
| acetyl | CC(=O)C(N)C(=O)NCS | CC(=O)C(N)[C]=O + [NH]CS | 4.425 |
| acetamido | CC(=O)NC(N)C(=O)NCS | CC(=O)NC(N)[C]=O + [NH]CS | 4.489 |

| substituent | molecule | product | bond dissociation enthalpy (eV) |
| --- | --- | --- | --- |
| isopropyl | CC(C)c1cnccn1 | CC(C)c1cn[c]cn1 + [H] | 4.671 |
| ethyl | CCc1cnccn1 | CCc1cn[c]cn1 + [H] | 4.672 |
| methoxycarbonyl | COC(=O)c1cnccn1 | COC(=O)c1cn[c]cn1 + [H] | 4.674 |
| acetyl | CC(=O)c1cnccn1 | CC(=O)c1cn[c]cn1 + [H] | 4.675 |
| cyclopropyl | c1cnc(C2CC2)cn1 | [c]1cnc(C2CC2)cn1 + [H] | 4.687 |
| trifluoromethyl | FC(F)(F)c1cnccn1 | FC(F)(F)c1cn[c]cn1 + [H] | 4.691 |
| hydroxy | Oc1cnccn1 | Oc1cn[c]cn1 + [H] | 4.757 |
| methoxy | COc1cnccn1 | COc1cn[c]cn1 + [H] | 4.759 |